Computed electron affinities of radicals (isolated molecules, 298.15 K, machine-learned potential, ±2 kJ/mol)

radical	anion	electron affinity (kJ/mol)
C=CC(OCC=CC[NH])N(C)C	C=CC(OCC=CC[NH-])N(C)C	115
C=CC(OCC=CC[NH])c1ccncc1	C=CC(OCC=CC[NH-])c1ccncc1	152
C=CC(OCC=CC[O])C(C)(C)C	C=CC(OCC=CC[O-])C(C)(C)C	215